Computed bonds broken and formed (isolated molecules, 298.15 K, bond dissociation enthalpies in kcal/mol, ±0.6 kcal/mol)

CSC1CCCCC1C=O + OO -> O + CSC1CCCCC1C(=O)O: ΔH -88.4 kcal/mol
  broken: H-C in CSC1CCCCC1C=O 89.6, O-O in OO 50.1
  formed: H-O in O 118.6, C-O in CSC1CCCCC1C(=O)O 109.5

O=C(O)c1cc(O)cc([N+](=O)[O-])c1 + F -> O=C(O)F + O=[N+]([O-])c1cccc(O)c1: ΔH 7.3 kcal/mol
  broken: C-C in O=C(O)c1cc(O)cc([N+](=O)[O-])c1 106.2, F-H in F 136.3
  formed: C-F in O=C(O)F 121.6, C-H in O=[N+]([O-])c1cccc(O)c1 113.6

C=CCOc1cccc(C=O)c1 + C -> C=CC + COc1cccc(C=O)c1: ΔH 3.8 kcal/mol
  broken: C-C in C=CCOc1cccc(C=O)c1 98.5, C-H in C 104.7
  formed: C-C in C=CC 101.1, C-H in COc1cccc(C=O)c1 98.3